## Computed conformers of COc1ccc(F)cc1Cc1ccccc1 (isolated molecules, atoms numbered as in the SMILES, hydrogens last, ±0.004 eV)

conformer: shape | ΔE (eV)
1: C1-O2-C3-C4 0°; C8-C9-C10-C11 1°; C9-C10-C11-C12 -90° | 0.000
2: C1-O2-C3-C4 -4°; C8-C9-C10-C11 108°; C9-C10-C11-C12 128° | 0.007
3: C1-O2-C3-C4 3°; C8-C9-C10-C11 85°; C9-C10-C11-C12 77° | 0.022
4: C1-O2-C3-C4 -3°; C8-C9-C10-C11 -83°; C9-C10-C11-C12 116° | 0.025